Calculated positions (Å) and forces (kcal/mol/Å, ±0.2), a distorted molecule. Atoms in the order of the SMILES, hydrogens last

# O=[N+]([O-])CC[C@@H](Cl)Oc1ccccc1

Energy above the relaxed shape: 116.9 kcal/mol

atom x y z Fx Fy Fz
O1 -2.691 0.850 2.917 -193.5 -184.9 443.8
N2 -2.285 1.233 2.047 266.5 245.1 -426.6
O3 -1.141 2.021 1.962 -78.1 -56.4 2.5
C4 -2.914 0.894 0.762 264.0 -68.9 -53.3
C5 -2.487 -0.782 0.562 -52.5 145.4 -121.4
C6 -1.080 -0.993 0.284 72.3 48.8 103.3
Cl7 -0.896 -2.687 0.253 16.1 -60.3 -15.9
O8 -0.592 -0.275 -0.738 34.9 19.0 -56.6
C9 0.868 -0.114 -0.903 -55.8 -29.2 -6.2
C10 1.500 -0.836 -1.925 -78.7 -39.9 7.8
C11 2.822 -0.664 -1.994 31.2 -21.8 -4.2
C12 3.527 0.070 -1.093 85.2 54.3 7.8
C13 2.948 0.858 -0.147 -104.6 -48.5 -38.6
C14 1.527 0.738 -0.073 2.7 6.5 28.4
H15 -3.828 0.946 0.837 -213.7 15.1 17.9
H16 -2.413 1.419 -0.070 -13.4 -1.8 16.2
H17 -3.090 -0.894 -0.404 16.1 -16.9 32.4
H18 -2.873 -1.205 1.367 -33.7 -56.3 74.7
H19 -0.435 -0.663 1.232 -31.2 -16.0 -33.0
H20 0.957 -1.710 -2.455 20.0 46.3 15.2
H21 3.377 -1.257 -2.643 19.0 -19.5 -30.1
H22 4.643 0.251 -1.182 -31.5 -18.5 -5.8
H23 3.354 1.603 0.381 47.6 49.6 47.5
H24 0.897 1.175 0.708 11.1 8.9 -5.7